## Electron affinities of radicals, calculated (gas phase, 298.15 K, ±2 kJ/mol)

radical,anion,electron affinity (kJ/mol)
[CH2]S(=O)(=O)C1CCC=C1C=O,[CH2-]S(=O)(=O)C1CCC=C1C=O,236.1
CS(=O)(=O)[C]1CCC=C1C=O,CS(=O)(=O)[C-]1CCC=C1C=O,193.9